Heats of reaction, computed (gas phase, 298.15 K, ±0.02 eV)

reaction,ΔH (eV),Gibbs energy of reaction (eV),log10 K
O=CCN=C=S + NO (hydroxylamine) → ON=CCN=C=S + O (water),-0.561,-0.509,8.6
O=CCN=C=S + C (methane) → C=O (formaldehyde) + CCN=C=S,0.317,0.253,-4.3
O=[N+]([O-])CN=C=S + 3 [H][H] (hydrogen) → NCN=C=S + 2 O (water),-4.799,-4.653,78.7
O=[N+]([O-])CN=C=S + ClCl (chlorine) → O=[N+]([O-])C(Cl)N=C=S + Cl (hydrogen chloride),-1.025,-0.981,16.6
OCCCN=C=S → O=CCCN=C=S + [H][H] (hydrogen),0.763,0.398,-6.7
OCCCN=C=S + ClCl (chlorine) → OCC(Cl)CN=C=S + Cl (hydrogen chloride),-1.335,-1.287,21.7
OCCN=C=S + C (methane) → CCN=C=S + CO (methanol),0.249,0.155,-2.6
OCCN=C=S + ClCl (chlorine) → OC(Cl)CN=C=S + Cl (hydrogen chloride),-1.406,-1.360,23.0